## Conformers, calculated (isolated molecules, atoms numbered as in the SMILES, hydrogens last, ±0.004 eV)

### NNc1scc(Oc2ccsc2)c1NN

conformer: shape, energy above the lowest (eV)
1: H16-N1-N2-C3 32°; N1-N2-C3-S4 28°; C5-C6-O7-C8 105°; C6-O7-C8-C9 163°; C6-C13-N14-N15 93°, 0.000
2: H16-N1-N2-C3 31°; N1-N2-C3-S4 32°; C5-C6-O7-C8 9°; C6-O7-C8-C9 65°; C6-C13-N14-N15 76°, 0.030
3: H16-N1-N2-C3 -84°; N1-N2-C3-S4 25°; C5-C6-O7-C8 47°; C6-O7-C8-C9 -166°; C6-C13-N14-N15 -137°, 0.038
4: H16-N1-N2-C3 90°; N1-N2-C3-S4 23°; C5-C6-O7-C8 -16°; C6-O7-C8-C9 -62°; C6-C13-N14-N15 -134°, 0.040
5: H16-N1-N2-C3 -36°; N1-N2-C3-S4 90°; C5-C6-O7-C8 -13°; C6-O7-C8-C9 -63°; C6-C13-N14-N15 133°, 0.043

### NNc1sncc1NC(=O)N[C@@H]1CCCCS1

1: H18-N1-N2-C3 -77°; N1-N2-C3-S4 11°; C6-C7-N8-C9 -139°; C7-N8-C9-O10 1°; N8-C9-N11-C12 -165°; N11 on C12 axial; hydrogen bond N2-H···O10 1.96 Å, 0.000
2: H18-N1-N2-C3 81°; N1-N2-C3-S4 -136°; C6-C7-N8-C9 -12°; C7-N8-C9-O10 -4°; N8-C9-N11-C12 -168°; N11 on C12 axial, 0.095
3: H18-N1-N2-C3 90°; N1-N2-C3-S4 -133°; C6-C7-N8-C9 -66°; C7-N8-C9-O10 -170°; N8-C9-N11-C12 -171°; N11 on C12 equatorial, 0.128
4: H18-N1-N2-C3 80°; N1-N2-C3-S4 -135°; C6-C7-N8-C9 -1°; C7-N8-C9-O10 -5°; N8-C9-N11-C12 175°, 0.290
5: H18-N1-N2-C3 163°; N1-N2-C3-S4 134°; C6-C7-N8-C9 10°; C7-N8-C9-O10 1°; N8-C9-N11-C12 -16°, 0.339

### NNc1snnc1[C@@H](/C=N/O)OC1(Br)CC1

1: H17-N1-N2-C3 -97°; N1-N2-C3-S4 -15°; N6-C7-C8-C9 -46°; C7-C8-C9-N10 -120°; C9-N10-O11-H22 180°, 0.000
2: H17-N1-N2-C3 80°; N1-N2-C3-S4 -22°; N6-C7-C8-C9 116°; C7-C8-C9-N10 87°; C9-N10-O11-H22 -176°; hydrogen bond N2-H···N10 2.14 Å, 0.096
3: H17-N1-N2-C3 -149°; N1-N2-C3-S4 22°; N6-C7-C8-C9 121°; C7-C8-C9-N10 102°; C9-N10-O11-H22 -178°, 0.105
4: H17-N1-N2-C3 38°; N1-N2-C3-S4 15°; N6-C7-C8-C9 107°; C7-C8-C9-N10 -120°; C9-N10-O11-H22 180°; hydrogen bond N2-H···O12 2.25 Å, 0.129
5: H17-N1-N2-C3 -79°; N1-N2-C3-S4 18°; N6-C7-C8-C9 92°; C7-C8-C9-N10 124°; C9-N10-O11-H22 178°; hydrogen bond N2-H···O12 2.17 Å, 0.134